Isomers (computed, isolated molecules, 298.15 K):

**C13H17F3N4O4 (±0.3 kcal/mol)**

isomer,relative enthalpy (kcal/mol)
COC(=O)[C@]1(Oc2c(OC(F)(F)F)ccnc2N)CC[C@H](N)NC1,2.4
COC(=O)[C@]1(Oc2c(OC(F)(F)F)ccnc2N)CC[C@@H](N)NC1,0.0

**C9H15NO (±0.2 kcal/mol)**

isomer,relative enthalpy (kcal/mol)
C=C[C@H](O/C=C/N)C1CCC1,4.1
C=C[C@H](O/C=C\N)C1CCC1,0.0

**C8H13NO3S (±0.6 kcal/mol)**

isomer,relative enthalpy (kcal/mol)
CS[C@H](CO)c1oc(NO)cc1C,57.9
C=C[C@H](NC(C)=O)O/C=C/[S@@](C)=O,43.2
CC(C)(C)c1cc(S(C)(=O)=O)no1,41.2
CS(=O)(=O)[C@H]1CC(=O)N(C2CC2)C1,20.9
CC(C)(C)c1nc(S(C)(=O)=O)co1,15.3
CS(=O)(=O)[C@H]1C=CCC[C@@H]1C(N)=O,0.0

**C16H29N3O (±0.3 kcal/mol)**

isomer,relative enthalpy (kcal/mol)
NN[C@@H]1CC[C@H](NC(=O)[C@H]2CC[C@H]3CCC[C@@H]3C2)CC1,5.7
NN[C@@H]1CC[C@H](NC(=O)[C@H]2CC[C@@H]3CCC[C@@H]3C2)CC1,2.1
NN[C@@H]1CC[C@@H](NC(=O)[C@H]2CC[C@H]3CCC[C@H]3C2)CC1,0.3
NN[C@@H]1CC[C@H](NC(=O)[C@H]2CC[C@@H]3CCC[C@H]3C2)CC1,0.0

**C6H8N2O (±0.19 kcal/mol)**

isomer,relative enthalpy (kcal/mol)
C=C[C@H](N)O/C=C\C#N,0.7
C=C[C@H](N)O/C=C/C#N,0.0

**C7H11NOSSi (±0.5 kcal/mol)**

isomer,relative enthalpy (kcal/mol)
O=C(Cc1cccs1)NC[SiH3],3.3
O=C(C[SiH3])NCc1cccs1,0.0

**C10H23N3O (±0.2 kcal/mol)**

isomer,relative enthalpy (kcal/mol)
CC(C)(C)[C@]1(CN)COC[C@@H](NN)C1,0.4
CC(C)(C)[C@]1(CN)COC[C@H](NN)C1,0.0

**C9H9BO3 (±0.6 kcal/mol)**

isomer,relative enthalpy (kcal/mol)
O=Cc1cccc(/C=C/B(O)O)c1,0.3
O=C/C=C/c1cccc(B(O)O)c1,0.0